# Calculated tautomers (isolated molecules, 298.15 K, from a machine-learned potential, ±2 kJ/mol)

tautomer A: tautomer B; ΔH (A to B) (kJ/mol); ΔG (A to B) (kJ/mol)
- CC=CC(=O)CC=CC(=O)O: C=CCC(=O)C=CCC(=O)O; 17.3; 17.0
- C=CCC(=O)CC=CC(=O)O: C=CCC(=O)C=CCC(=O)O; -2.4; -2.4
- CC=CC(=O)C=CCC(=O)O: C=CCC(=O)C=CCC(=O)O; 20.6; 15.3
- C=CC=C(O)C=CCC(=O)O: C=CCC(=O)C=CCC(=O)O; -14.6; -15.6
- O=NCC1(C=Nc2ccccc2)CCCC1: ON=CC1(C=Nc2ccccc2)CCCC1; -65.2; -65.1
- C=COCCC=C1C=CC(=N)C=C1: C=COCC=Cc1ccc(N)cc1; -72.9; -74.2
- CSC=C(O)OC(C)C[N+](=O)[O-]: CSCC(=O)OC(C)C[N+](=O)[O-]; -90.2; -92.1
- CSCC(=O)OC(C)C=[N+]([O-])O: CSCC(=O)OC(C)C[N+](=O)[O-]; -55.4; -57.0
- CSC=C(O)OC(C)C=[N+]([O-])O: CSCC(=O)OC(C)C[N+](=O)[O-]; -154.5; -154.3
- CN(C)CC(O)=Nc1cccc(N)c1: CN(C)CC(=O)Nc1cccc(N)c1; -58.2; -58.3
- CN(C)C=C(O)Nc1cccc(N)c1: CN(C)CC(=O)Nc1cccc(N)c1; -97.6; -95.9
- NC(C=C(O)O)CCc1ccccc1: NC(CCc1ccccc1)CC(=O)O; -85.3; -84.2